Computed conformers (gas phase, atoms numbered as in the SMILES, hydrogens last, from a machine-learned potential, ±0.1 kcal/mol)

CC(=O)OB(O)[C@@H]1CC[C@@](C)(C(=O)O)CC1

conformer: shape, ΔE (kcal/mol)
1: C1-C2-O4-B5 178°; C2-O4-B5-O6 0°; O4-B5-O6-H20 1°; O4-B5-C7-C8 -108°; C9-C10-C12-O13 118°; B5 on C7 equatorial; C11 on C10 axial; C12 on C10 equatorial; hydrogen bond O6-H···O3 1.86 Å, 0.00
2: C1-C2-O4-B5 159°; C2-O4-B5-O6 166°; O4-B5-O6-H20 -3°; O4-B5-C7-C8 -140°; C9-C10-C12-O13 122°; B5 on C7 equatorial; C11 on C10 axial; C12 on C10 equatorial, 3.62
3: C1-C2-O4-B5 -159°; C2-O4-B5-O6 -166°; O4-B5-O6-H20 -175°; O4-B5-C7-C8 -96°; C9-C10-C12-O13 119°; B5 on C7 equatorial; C11 on C10 axial; C12 on C10 equatorial, 4.65
4: C1-C2-O4-B5 -81°; C2-O4-B5-O6 3°; O4-B5-O6-H20 -179°; O4-B5-C7-C8 -179°; C9-C10-C12-O13 1°; B5 on C7 equatorial; C11 on C10 axial; C12 on C10 equatorial, 6.30
5: C1-C2-O4-B5 -85°; C2-O4-B5-O6 3°; O4-B5-O6-H20 -179°; O4-B5-C7-C8 177°; C9-C10-C12-O13 -120°; B5 on C7 equatorial; C11 on C10 axial; C12 on C10 equatorial, 6.55

COc1ccc(CCOS(C)(=O)=O)cc1

1: C1-O2-C3-C4 0°; C5-C6-C7-C8 95°; C6-C7-C8-O9 -64°; C7-C8-O9-S10 140°; C8-O9-S10-C11 -83°, 0.00
2: C1-O2-C3-C4 180°; C5-C6-C7-C8 -95°; C6-C7-C8-O9 64°; C7-C8-O9-S10 -140°; C8-O9-S10-C11 84°, 0.13
3: C1-O2-C3-C4 -180°; C5-C6-C7-C8 -81°; C6-C7-C8-O9 -60°; C7-C8-O9-S10 -80°; C8-O9-S10-C11 -159°, 1.08
4: C1-O2-C3-C4 0°; C5-C6-C7-C8 -89°; C6-C7-C8-O9 -180°; C7-C8-O9-S10 -179°; C8-O9-S10-C11 -179°, 1.52

CCCC(=O)/C=C/C1CCC1

1: C1-C2-C3-C4 -180°; C2-C3-C4-O5 -2°; C3-C4-C6-C7 -1°; C6-C7-C8-C9 127°, 0.00
2: C1-C2-C3-C4 -60°; C2-C3-C4-O5 102°; C3-C4-C6-C7 -6°; C6-C7-C8-C9 -127°, 0.72
3: C1-C2-C3-C4 -180°; C2-C3-C4-O5 -1°; C3-C4-C6-C7 0°; C6-C7-C8-C9 -50°, 1.81
4: C1-C2-C3-C4 -72°; C2-C3-C4-O5 -8°; C3-C4-C6-C7 1°; C6-C7-C8-C9 53°, 1.86
5: C1-C2-C3-C4 -180°; C2-C3-C4-O5 0°; C3-C4-C6-C7 180°; C6-C7-C8-C9 52°, 2.15

CS/C(=N\O)c1c(S(N)(=O)=O)ccc(Cl)c1C

1: C1-S2-C3-N4 -169°; C3-N4-O5-H21 -176°; S2-C3-C6-C7 -103°; C6-C7-S8-N9 -75°; C7-S8-N9-H22 76°; hydrogen bond N9-H···N4 2.28 Å, 0.00
2: C1-S2-C3-N4 43°; C3-N4-O5-H21 177°; S2-C3-C6-C7 104°; C6-C7-S8-N9 71°; C7-S8-N9-H22 72°; hydrogen bond N9-H···N4 2.15 Å, 1.04
3: C1-S2-C3-N4 -144°; C3-N4-O5-H21 14°; S2-C3-C6-C7 -110°; C6-C7-S8-N9 -77°; C7-S8-N9-H22 -154°; hydrogen bond N9-H···N4 2.18 Å, 1.50

C#C[C@H]1[C@H](/C=N/O)C[C@H]2NC[C@@H]3CCN[C@]321

1: C3-C4-C5-N6 -13°; C5-N6-O7-H21 -179°, 0.00
2: C3-C4-C5-N6 116°; C5-N6-O7-H21 180°, 0.17
3: C3-C4-C5-N6 -123°; C5-N6-O7-H21 -180°, 0.31
4: C3-C4-C5-N6 -121°; C5-N6-O7-H21 179°, 1.04
5: C3-C4-C5-N6 117°; C5-N6-O7-H21 180°, 1.13

C#C[C@H]1[C@H](/C=N\O)C[C@@H]2NC[C@H]3CCN[C@]312

1: C3-C4-C5-N6 159°; C5-N6-O7-H21 -178°, 0.00
2: C3-C4-C5-N6 68°; C5-N6-O7-H21 178°, 1.18